# Computed enthalpies of isomers (gas phase, 298.15 K)

## C9H17NO (±0.2 kcal/mol)

isomer	relative enthalpy (kcal/mol)
C[C@]12CCNC[C@H]1COCC2	0.0
C[C@]12CCNC[C@@H]1COCC2	1.4

## C13H16O3 (±0.3 kcal/mol)

isomer	relative enthalpy (kcal/mol)
COc1ccc([C@H]2CC[C@H](CO)C2=O)cc1	0.0
COc1ccc([C@H]2CC[C@@H](CO)C2=O)cc1	0.5

## C13H14O2 (±0.7 kcal/mol)

isomer	relative enthalpy (kcal/mol)
CC(=O)c1cc2ccc(C(C)C)cc2o1	0.0
O=C(CCC(=O)C1CC1)c1ccccc1	16.7
COc1ccc(CC=C=CC(C)=O)cc1	45.1
C=C(/C=C/c1ccc(OC)cc1)[C@H]1CO1	59.5
C#CC[C@H](O)/C=C/c1ccc(OC)cc1	62.9

## C9H8N2O (±0.5 kcal/mol)

isomer	relative enthalpy (kcal/mol)
NC(=O)c1cc2ccccc2[nH]1	0.0
CC(=O)c1ccc2nc[nH]c2c1	11.8
Oc1cc(-c2ccccc2)[nH]n1	29.7
NC(=O)CC#Cc1ccncc1	48.3
C#Cc1ccncc1NC(C)=O	52.5
N#CCO/C=C/c1ccncc1	58.0

## C6H14N2S (±0.19 kcal/mol)

isomer	relative enthalpy (kcal/mol)
NC[C@H]1CCC[C@@H](S)N1	0.0
NC[C@H]1CCC[C@H](S)N1	3.0

## C6H9NO2 (±0.19 kcal/mol)

isomer	relative enthalpy (kcal/mol)
C=C[C@H]1O[C@H]1NC(C)=O	0.0
C=C[C@H]1O[C@@H]1NC(C)=O	0.8